Geometry, computed (gas phase, Å, at the energy minimum):

27
C11H14O2
C 0.14 1.99 2.08
C 0.45 1.66 0.66
H -0.87 1.09 3.77
C 0.24 -0.43 -1.62
H 1.06 2.14 2.65
C -0.65 0.86 2.73
H -2.96 -1.52 -1.94
O 2.11 0.99 -0.98
C 1.70 1.38 0.26
C 1.10 0.76 -1.94
C -1.91 -1.53 -1.68
H 0.42 -3.52 -0.22
H 0.48 1.66 -2.05
H 1.64 0.60 -2.87
C -0.02 -2.65 -0.71
O 0.06 -0.36 2.74
C -1.37 -2.65 -1.05
C -1.11 -0.43 -1.96
H -0.45 2.91 2.15
H -1.55 0.44 -2.43
H -0.38 1.58 -0.03
H 2.54 1.44 0.94
H 0.31 -0.55 1.83
H -1.61 0.74 2.21
H -1.99 -3.50 -0.82
C 0.78 -1.55 -1.00
H 1.83 -1.55 -0.74

Structure: OCC/C=C/OCc1ccccc1